Computed positions (Å), relaxed positions (Å), forces (meV/Å, ±9) and work on the way back, half of force times distance (meV), distorted molecules. Atoms in the order of the SMILES, hydrogens last

## C=C/C=C(\O)COC(F)(F)F

Positions:
C1 3.030 1.114 2.080
C2 2.402 0.596 0.835
C3 0.989 0.765 0.892
C4 0.353 0.133 -0.216
O5 1.016 -0.375 -1.386
C6 -1.183 0.173 -0.383
O7 -1.425 -1.165 -0.786
C8 -2.789 -1.323 -1.257
F9 -2.978 -2.378 -1.585
F10 -3.531 -1.022 -0.400
F11 -3.072 -0.593 -2.236
H12 4.172 1.269 2.114
H13 2.491 1.478 2.815
H14 3.014 0.342 0.084
H15 0.333 0.785 1.724
H16 0.492 -0.864 -1.764
H17 -1.749 0.379 0.591
H18 -1.418 0.803 -1.164

Relaxed positions:
C1 3.037 1.165 2.047
C2 2.420 0.671 0.966
C3 0.978 0.582 0.849
C4 0.341 0.109 -0.231
O5 1.027 -0.319 -1.328
C6 -1.142 0.110 -0.361
O7 -1.517 -1.201 -0.843
C8 -2.781 -1.304 -1.275
F9 -3.003 -2.559 -1.618
F10 -3.666 -0.956 -0.338
F11 -3.023 -0.531 -2.339
H12 4.114 1.212 2.104
H13 2.475 1.531 2.895
H14 3.001 0.312 0.128
H15 0.372 0.929 1.675
H16 0.454 -0.904 -1.832
H17 -1.619 0.300 0.597
H18 -1.464 0.851 -1.095

Forces:
C1 3569 -2881 -7693
C2 711 4401 9340
C3 -1019 -4277 -5638
C4 -336 1659 467
O5 7941 9352 8688
C6 2003 -1955 2826
O7 -2118 -593 -1349
C8 9412 8902 710
F9 -1209 -17690 -4753
F10 -7353 3708 10149
F11 121 4909 -5202
H12 -2013 -551 89
H13 -2653 1590 3425
H14 1416 -1060 -2881
H15 103 810 896
H16 -8794 -8111 -6208
H17 1001 85 -1367
H18 -779 1702 -1498

Work:
C1 66
C2 783
C3 518
C4 -21
O5 557
C6 134
O7 147
C8 116
F9 1694
F10 933
F11 423
H12 74
H13 200
H14 -57
H15 38
H16 540
H17 58
H18 7

Sum of the work: 6211 meV. Energy above the relaxed shape: 5636 meV

## C=C(/C=C/c1ccc(C(F)(F)F)cc1)N(C)C

Positions:
C1 -2.212 2.835 -1.431
C2 -1.212 1.677 -1.521
C3 -0.912 1.110 -0.254
C4 -0.184 -0.065 -0.187
C5 0.259 -0.662 0.846
C6 0.730 0.107 2.064
C7 1.262 -0.632 3.101
C8 1.453 -2.091 3.179
C9 2.095 -2.769 4.278
F10 1.620 -4.063 4.528
F11 3.388 -2.922 4.043
F12 2.005 -2.140 5.280
C13 1.152 -2.921 1.916
C14 0.654 -2.103 0.826
N15 -1.110 1.276 -2.717
C16 -1.951 1.532 -3.861
C17 0.306 1.148 -3.033
H18 -2.422 3.121 -0.306
H19 -2.831 3.312 -2.027
H20 -0.804 1.708 0.635
H21 -0.257 -0.676 -1.211
H22 0.591 0.945 2.073
H23 1.545 -0.260 4.034
H24 1.234 -3.800 1.882
H25 0.385 -2.661 -0.120
H26 -3.006 1.322 -3.524
H27 -1.733 0.966 -4.702
H28 -1.744 2.607 -4.128
H29 0.980 0.895 -2.320
H30 0.561 2.177 -3.617
H31 0.384 0.566 -4.066

Relaxed positions:
C1 -2.223 2.795 -1.311
C2 -1.372 1.766 -1.486
C3 -0.748 1.153 -0.309
C4 -0.231 -0.084 -0.275
C5 0.359 -0.731 0.899
C6 0.694 -0.034 2.065
C7 1.239 -0.692 3.156
C8 1.463 -2.064 3.098
C9 2.097 -2.779 4.252
F10 1.577 -4.001 4.426
F11 3.416 -2.948 4.066
F12 1.950 -2.115 5.401
C13 1.148 -2.774 1.945
C14 0.604 -2.108 0.857
N15 -1.109 1.166 -2.732
C16 -1.977 1.580 -3.814
C17 0.289 1.228 -3.148
H18 -2.434 3.145 -0.311
H19 -2.740 3.273 -2.127
H20 -0.778 1.756 0.590
H21 -0.275 -0.683 -1.177
H22 0.539 1.034 2.119
H23 1.493 -0.143 4.050
H24 1.324 -3.839 1.902
H25 0.354 -2.661 -0.039
H26 -3.018 1.439 -3.528
H27 -1.764 0.961 -4.684
H28 -1.829 2.631 -4.097
H29 0.945 0.946 -2.331
H30 0.559 2.240 -3.480
H31 0.445 0.540 -3.978

Forces:
C1 4840 -4027 7445
C2 -8347 7844 3947
C3 3299 -1037 -231
C4 -4822 2158 -9448
C5 6177 -4960 9206
C6 1371 -19029 -2120
C7 166 -3286 308
C8 -2378 -200 -6784
C9 319 -4669 -4979
F10 115 1075 -640
F11 1727 -719 -725
F12 -1049 4627 8552
C13 -1646 17701 2012
C14 -825 -674 229
N15 4098 -5270 -4229
C16 -1150 2598 2777
C17 -1811 2126 -8458
H18 378 -541 -2251
H19 -2330 1743 -3635
H20 -901 618 -34
H21 353 1089 2228
H22 -2376 16453 555
H23 352 1580 1072
H24 1340 -12454 -593
H25 336 779 1041
H26 980 660 -587
H27 798 -1443 -1170
H28 -864 -618 -76
H29 1566 -734 2114
H30 104 -1421 1974
H31 178 32 2502

Work:
C1 501
C2 1086
C3 255
C4 509
C5 724
C6 1316
C7 105
C8 260
C9 88
F10 63
F11 25
F12 604
C13 1333
C14 26
N15 324
C16 143
C17 587
H18 -3
H19 42
H20 4
H21 31
H22 807
H23 92
H24 297
H25 37
H26 34
H27 -19
H28 28
H29 -58
H30 90
H31 115

Sum of the work: 9445 meV. Energy above the relaxed shape: 8903 meV